Computed reaction enthalpies from bond strengths (gas phase, 298.15 K, bond dissociation enthalpies in kcal/mol, machine-learned potential, ±0.6 kcal/mol)

CC#CC(N)C(=O)NCCC(C)=O + Cl → CC#CC(N)Cl + CC(=O)CCNC=O
Broken: C-C in CC#CC(N)C(=O)NCCC(C)=O 70.4, Cl-H in Cl 103.0
Formed: C-Cl in CC#CC(N)Cl 68.7, C-H in CC(=O)CCNC=O 94.5
ΔH = 173.4 - 163.2 = 10.2 kcal/mol

c1oc(C2CC2)nc1C1CC1 + Cl → ClC1CC1 + c1coc(C2CC2)n1
Broken: C-C in c1oc(C2CC2)nc1C1CC1 119.4, Cl-H in Cl 103.0
Formed: C-Cl in ClC1CC1 91.7, C-H in c1coc(C2CC2)n1 118.8
ΔH = 222.4 - 210.5 = 11.9 kcal/mol

CC(=O)OC(CC=O)COc1ccccc1 + OO → CC(=O)OC(CO)COc1ccccc1 + O=CO
Broken: C-C in CC(=O)OC(CC=O)COc1ccccc1 84.8, O-O in OO 50.1
Formed: C-O in CC(=O)OC(CO)COc1ccccc1 95.4, C-O in O=CO 109.2
ΔH = 134.9 - 204.6 = -69.7 kcal/mol